Computed geometry and vibrations of C=CO[C@H]1C[C@@H](C(=O)OC)[C@H](C(C)(C)C)[C@@H]2CCN(C=C)[C@@]21N, C18H30N2O3 (isolated molecules, Å, at the energy minimum)

Vibrational wavenumbers, cm⁻¹: 33, 37, 52, 61, 76, 84, 89, 94, 123, 142, 160, 174, 176, 204, 219, 224, 235, 237, 244, 250, 269, 272, 288, 309, 320, 323, 331, 339, 358, 385, 390, 405, 442, 484, 504, 517, 537, 555, 590, 634, 640, 672, 704, 707, 751, 757, 776, 789, 802, 829, 853, 856, 889, 914, 925, 944, 951, 954, 957, 963, 967, 989, 999, 1006, 1022, 1039, 1046, 1053, 1067, 1076, 1091, 1116, 1121, 1127, 1155, 1173, 1186, 1193, 1202, 1210, 1211, 1223, 1239, 1244, 1261, 1264, 1278, 1298, 1312, 1314, 1323, 1336, 1342, 1350, 1363, 1367, 1380, 1382, 1388, 1396, 1402, 1406, 1411, 1427, 1436, 1444, 1469, 1478, 1483, 1494, 1494, 1496, 1498, 1507, 1511, 1518, 1522, 1530, 1540, 1651, 1674, 1699, 1792, 2975, 3003, 3025, 3028, 3036, 3040, 3040, 3053, 3056, 3062, 3066, 3073, 3099, 3106, 3109, 3114, 3115, 3120, 3136, 3139, 3144, 3147, 3170, 3177, 3179, 3192, 3263, 3276, 3511, 3602
Zero-point energy: 1225.2 kJ/mol
Entropy at 298.15 K (vibrations below 60 cm^-1 counted as 60): 682.1 J/(mol K)
Rotational constants (GHz): 0.384, 0.200, 0.151

53
C=CO[C@H]1C[C@@H](C(=O)OC)[C@H](C(C)(C)C)[C@@H]2CCN(C=C)[C@@]21N C18H30N2O3
H 0.240 -2.429 4.797
O 2.550 1.829 0.060
C 1.120 0.308 1.269
H 1.560 -0.246 -3.133
C 1.563 0.811 -0.087
H -1.722 -2.536 -1.100
C 3.824 1.383 0.226
O -0.602 -0.375 3.462
C 0.003 -0.736 1.158
H 4.558 3.126 1.145
O -0.194 -2.469 2.767
H 0.258 -1.410 -1.601
C -3.175 -1.125 1.694
H -3.340 -0.130 2.108
H -1.148 -1.022 -2.570
H 1.994 -0.009 -0.674
C 0.588 0.239 -2.976
H -3.140 -0.475 -1.677
N -0.006 2.638 -0.273
H -1.587 0.989 -1.368
C -0.314 -1.141 2.578
H -3.083 -3.069 -0.124
H 2.316 1.412 -4.553
H 0.789 3.235 -0.093
N 0.744 1.520 -2.314
H 0.141 0.384 -3.960
H -4.416 -1.025 -0.601
H -4.144 -1.611 1.573
H 4.017 0.385 -0.153
C -2.473 -1.056 0.331
C 0.403 1.405 -0.889
H -0.649 3.128 -0.881
H 3.137 3.022 -4.160
H 0.370 -1.621 0.635
H 0.759 1.150 1.858
H 1.876 3.244 -2.117
C -1.211 -0.141 0.411
C -0.307 -0.586 -2.036
H -1.480 -2.981 0.593
C -0.457 -2.898 4.108
H -0.327 -3.974 4.100
H -1.509 0.743 0.985
C 2.434 2.252 -3.886
H -1.471 -2.635 4.397
C -3.489 -0.453 -0.645
H -2.619 -1.707 2.426
H 1.981 -0.118 1.790
C -0.762 0.404 -0.956
C 4.773 2.137 0.770
C -2.158 -2.490 -0.105
H -3.721 0.580 -0.383
C 1.725 2.383 -2.754
H 5.780 1.759 0.825